## Geometry and vibrations (computed, isolated molecules, Å, at the energy minimum)

### C=C[C@H](S/C=C/O)C(=O)OC, C7H10O3S

21
C=C[C@H](S/C=C/O)C(=O)OC C7H10O3S
C -0.38 0.92 -0.24
S -0.82 0.57 1.51
O 2.21 -1.31 3.27
C -2.42 -1.36 -2.27
H 2.50 2.78 -0.78
C 1.05 1.30 -0.41
H -1.04 1.74 -0.51
O -1.97 -0.19 -1.58
C -0.75 -0.30 -1.04
O -0.05 -1.28 -1.15
H -3.40 -1.11 -2.66
H -1.73 -1.61 -3.07
H -2.48 -2.20 -1.58
H 2.04 -2.16 2.87
H 1.77 0.50 -0.28
H 1.45 0.57 3.22
H 0.74 3.35 -0.81
H 0.21 -1.66 1.49
C 0.33 -0.67 1.92
C 1.45 2.54 -0.68
C 1.31 -0.41 2.80

Harmonic vibrations (cm^-1): 36, 48, 52, 88, 118, 147, 157, 192, 216, 244, 294, 310, 334, 396, 453, 463, 489, 607, 689, 758, 802, 827, 884, 924, 942, 967, 972, 1019, 1047, 1135, 1169, 1183, 1186, 1221, 1222, 1236, 1316, 1330, 1359, 1375, 1463, 1479, 1497, 1508, 1669, 1689, 1782, 3067, 3105, 3146, 3150, 3157, 3183, 3190, 3219, 3241, 3812
Zero-point energy: 102.3 kcal/mol
Entropy at 298.15 K (vibrations below 60 cm^-1 counted as 60): 476.4 J/(mol K)
Rotational constants (GHz): 1.273, 0.590, 0.502

### C=C[C@H](S/C=C\O)C(=O)OC, C7H10O3S

21
C=C[C@H](S/C=C\O)C(=O)OC C7H10O3S
O -0.73 -0.76 -1.19
C 2.27 0.85 -0.65
H 0.20 0.80 1.51
C -0.63 -2.78 0.48
H -1.47 2.11 2.64
H 3.03 0.98 0.10
H -1.63 -2.87 0.09
H 0.09 -3.05 -0.30
C -1.57 1.59 0.60
H 0.79 0.09 -2.48
H 3.44 -0.51 -1.77
O 1.67 -0.27 -2.69
H -2.99 2.65 1.74
H -0.49 -3.40 1.36
O -0.38 -1.44 0.93
S 0.82 1.85 -0.58
C -0.47 -0.51 -0.03
H -2.14 1.64 -0.32
C -0.25 0.88 0.52
C -2.04 2.14 1.72
C 2.50 0.01 -1.68

Harmonic vibrations (cm^-1): 21, 46, 69, 98, 115, 155, 164, 186, 228, 250, 287, 327, 367, 416, 444, 594, 609, 647, 729, 752, 758, 814, 841, 923, 950, 966, 972, 1019, 1042, 1100, 1143, 1185, 1195, 1223, 1239, 1242, 1316, 1355, 1381, 1405, 1457, 1479, 1497, 1507, 1657, 1688, 1783, 3069, 3104, 3150, 3154, 3171, 3185, 3187, 3207, 3245, 3665
Zero-point energy: 102.6 kcal/mol
Entropy at 298.15 K (vibrations below 60 cm^-1 counted as 60): 468.8 J/(mol K)
Rotational constants (GHz): 1.090, 0.854, 0.561

### C=C[C@H](S/C=C\O)[N+](=O)[O-], C5H7NO3S

17
C=C[C@H](S/C=C\O)[N+](=O)[O-] C5H7NO3S
H 1.21 -1.79 0.97
C -0.77 2.40 -0.61
H 0.03 0.50 -2.19
H -1.05 3.16 0.10
N 1.72 0.05 -1.08
O 2.20 -0.59 -0.16
H 0.01 1.08 0.84
H -2.27 -1.12 0.88
C -0.49 -1.75 1.79
O 0.80 -2.04 1.82
C -1.23 -1.36 0.74
C -0.19 1.28 -0.20
O 2.36 0.62 -1.94
C 0.20 0.20 -1.16
H -0.97 2.59 -1.65
H -0.95 -1.83 2.77
S -0.62 -1.39 -0.91

Harmonic vibrations (cm^-1): 20, 50, 70, 125, 180, 208, 237, 262, 294, 379, 422, 499, 598, 647, 649, 700, 748, 762, 803, 841, 898, 961, 974, 979, 1008, 1113, 1165, 1243, 1254, 1282, 1320, 1382, 1390, 1421, 1461, 1613, 1662, 1688, 3134, 3154, 3189, 3193, 3217, 3250, 3626
Zero-point energy: 77.3 kcal/mol
Entropy at 298.15 K (vibrations below 60 cm^-1 counted as 60): 428.8 J/(mol K)
Rotational constants (GHz): 1.478, 0.944, 0.765

### C=C[C@H](S/C=C\O)c1ccc(N)cc1, C11H13NOS

27
C=C[C@H](S/C=C\O)c1ccc(N)cc1 C11H13NOS
H -0.41 -1.06 -2.32
C -1.79 -0.16 1.15
C -2.68 -0.33 0.09
H 1.76 -1.41 -1.37
C 0.73 2.75 0.02
H 3.17 -2.90 -0.18
N -4.06 -0.24 0.29
H 3.74 -2.47 1.53
H 0.53 3.50 0.77
C 2.41 -1.11 0.62
C -2.16 -0.67 -1.16
H 2.59 2.19 0.80
H -2.84 -0.82 -1.99
H 2.41 -0.43 1.48
H -4.32 0.35 1.06
H 0.24 -0.15 1.81
C 0.10 -0.62 -0.29
H -0.01 1.95 -1.50
O -0.26 2.66 -0.88
C -0.79 -0.81 -1.34
S 2.21 0.89 -1.26
C 1.58 -0.71 -0.55
H -4.58 -0.00 -0.54
C -0.42 -0.30 0.96
H -2.18 0.09 2.13
C 3.15 -2.22 0.66
C 1.86 2.03 0.02

Harmonic vibrations (cm^-1): 42, 46, 54, 73, 106, 137, 171, 194, 246, 270, 276, 343, 358, 371, 413, 428, 444, 522, 554, 617, 628, 635, 648, 653, 714, 747, 764, 814, 818, 826, 845, 866, 936, 948, 962, 966, 970, 1020, 1033, 1090, 1093, 1141, 1154, 1201, 1206, 1224, 1232, 1288, 1308, 1320, 1345, 1362, 1372, 1386, 1459, 1474, 1558, 1632, 1656, 1656, 1674, 1688, 3057, 3144, 3161, 3163, 3172, 3181, 3191, 3204, 3212, 3238, 3567, 3655, 3669
Zero-point energy: 136.7 kcal/mol
Entropy at 298.15 K (vibrations below 60 cm^-1 counted as 60): 498.8 J/(mol K)
Rotational constants (GHz): 0.887, 0.467, 0.372

### C=C[C@H](S/C=C/OC(C)=O)C1CC1, C10H14O2S

27
C=C[C@H](S/C=C/OC(C)=O)C1CC1 C10H14O2S
H -1.50 -2.79 0.74
C -0.65 0.15 -1.27
C -0.78 -2.06 0.36
H 0.18 -0.24 -1.86
C -0.80 1.46 -1.08
O -0.96 4.09 -0.74
C 0.18 -2.09 2.75
H 2.16 -3.23 -1.13
C 0.95 4.46 -2.16
H 2.00 -2.11 0.33
C 0.19 -2.78 -0.53
H -0.25 -3.38 -1.32
H -1.97 -1.53 2.76
H -1.58 1.91 -0.50
S -1.85 -0.97 -0.66
H 0.50 -0.51 1.23
C -0.97 -1.12 2.75
H -0.86 -0.19 3.29
H 0.90 4.24 -3.22
H -0.04 -3.14 2.76
H 1.94 4.17 -1.80
H 0.78 5.51 -1.97
C -0.16 -1.32 1.51
H 1.08 -1.81 3.29
O 0.09 2.33 -1.68
C -0.09 3.66 -1.44
C 1.52 -2.70 -0.44

Harmonic vibrations (cm^-1): 18, 32, 45, 73, 81, 90, 104, 118, 174, 180, 246, 257, 272, 335, 366, 391, 446, 482, 545, 596, 613, 652, 759, 790, 826, 837, 847, 869, 932, 937, 952, 960, 967, 1008, 1009, 1024, 1051, 1071, 1071, 1075, 1134, 1141, 1194, 1201, 1224, 1236, 1252, 1258, 1295, 1311, 1326, 1410, 1431, 1451, 1476, 1480, 1487, 1518, 1672, 1683, 1821, 3031, 3068, 3141, 3143, 3146, 3152, 3164, 3166, 3173, 3186, 3227, 3234, 3241, 3245
Zero-point energy: 137.8 kcal/mol
Entropy at 298.15 K (vibrations below 60 cm^-1 counted as 60): 522.3 J/(mol K)
Rotational constants (GHz): 1.133, 0.312, 0.298

### C=C[C@H](S/C=C/OC(C)=O)N(C)C, C9H15NO2S

28
C=C[C@H](S/C=C/OC(C)=O)N(C)C C9H15NO2S
H 1.06 -1.77 -2.26
C -2.89 0.60 4.24
N 1.65 0.19 -2.21
H -1.05 -1.80 1.69
O -2.90 -1.46 2.99
H -2.97 1.57 3.76
H 2.93 -1.10 -3.25
C 2.99 -0.26 -2.56
C 0.84 -0.87 -1.68
S 1.31 -1.48 0.03
C -1.20 0.36 -2.45
H 0.79 0.63 1.23
H -3.84 0.28 4.63
C -0.62 -0.82 1.78
H 3.51 0.55 -3.06
H -2.28 0.47 -2.48
H -1.25 -1.32 -1.20
H -0.60 1.07 -3.01
H 3.57 -0.56 -1.68
C -2.39 -0.41 3.25
C 0.44 -0.38 1.09
C 1.72 1.37 -1.37
O -1.23 0.03 2.68
H -2.17 0.70 5.05
C -0.63 -0.61 -1.74
H 2.33 1.19 -0.48
H 0.72 1.67 -1.06
H 2.17 2.18 -1.94

Harmonic vibrations (cm^-1): 15, 41, 46, 77, 89, 112, 124, 140, 178, 198, 224, 255, 281, 286, 304, 339, 375, 407, 426, 469, 491, 562, 595, 619, 652, 750, 830, 832, 863, 950, 961, 961, 979, 1010, 1023, 1044, 1071, 1075, 1120, 1133, 1141, 1186, 1207, 1241, 1254, 1258, 1310, 1316, 1334, 1385, 1410, 1438, 1441, 1470, 1480, 1487, 1491, 1505, 1512, 1528, 1668, 1683, 1823, 2970, 2974, 3046, 3067, 3081, 3084, 3125, 3138, 3143, 3154, 3175, 3182, 3186, 3232, 3250
Zero-point energy: 144.8 kcal/mol
Entropy at 298.15 K (vibrations below 60 cm^-1 counted as 60): 527.9 J/(mol K)
Rotational constants (GHz): 1.411, 0.301, 0.288